**Computed electron affinities of radicals (isolated molecules, 298.15 K, ±0.02 eV)**

{"radical": "[O]CC(Br)c1ccc(F)cc1", "anion": "[O-]CC(Br)c1ccc(F)cc1", "electron_affinity_ev": 2.675}
{"radical": "[O]N=CC1CCSCC1", "anion": "[O-]N=CC1CCSCC1", "electron_affinity_ev": 1.696}
{"radical": "N#Cc1cnc(C[NH])cn1", "anion": "N#Cc1cnc(C[NH-])cn1", "electron_affinity_ev": 1.927}
{"radical": "[CH2]C(=O)CC(=O)CBr", "anion": "[CH2-]C(=O)CC(=O)CBr", "electron_affinity_ev": 2.506}
{"radical": "CC(=O)[CH]C(=O)CBr", "anion": "CC(=O)[CH-]C(=O)CBr", "electron_affinity_ev": 3.100}
{"radical": "CC(=O)CC(=O)[CH]Br", "anion": "CC(=O)CC(=O)[CH-]Br", "electron_affinity_ev": 2.552}
{"radical": "[C]#Cc1cc(C=C)oc1C(C)(C)C", "anion": "[C-]#Cc1cc(C=C)oc1C(C)(C)C", "electron_affinity_ev": 3.043}
{"radical": "[O]Cc1cccc(F)n1", "anion": "[O-]Cc1cccc(F)n1", "electron_affinity_ev": 2.350}
{"radical": "O=C[CH]C(=O)OCC(=O)O", "anion": "O=C[CH-]C(=O)OCC(=O)O", "electron_affinity_ev": 3.551}
{"radical": "O=CCC(=O)O[CH]C(=O)O", "anion": "O=CCC(=O)O[CH-]C(=O)O", "electron_affinity_ev": 2.197}
{"radical": "[O]C(=O)COC(=O)CC=O", "anion": "O=CCC(=O)OCC(=O)[O-]", "electron_affinity_ev": 4.121}
{"radical": "CSCC=C[CH]C(=O)N=[N+]=[N-]", "anion": "CSCC=C[CH-]C(=O)N=[N+]=[N-]", "electron_affinity_ev": 2.379}
{"radical": "CC(C)(C)[CH]C(=O)CCO", "anion": "CC(C)(C)[CH-]C(=O)CCO", "electron_affinity_ev": 2.300}
{"radical": "CC(C)(C)CC(=O)[CH]CO", "anion": "CC(C)(C)CC(=O)[CH-]CO", "electron_affinity_ev": 2.233}
{"radical": "CC(C)(C)CC(=O)CC[O]", "anion": "CC(C)(C)CC(=O)CC[O-]", "electron_affinity_ev": 2.422}
{"radical": "[CH2]C(=O)Oc1cscn1", "anion": "[CH2-]C(=O)Oc1cscn1", "electron_affinity_ev": 2.253}